A distorted molecule, computed positions (Å), displacements from the relaxed shape (Å), forces (eV/Å, ±0.009) and work on the way back, half of force times distance (eV). Atoms in the order of the SMILES, hydrogens last

C=C/C=C(\C(C)=O)c1ccc(OC)cc1:

{"atoms": ["C", "C", "C", "C", "C", "C", "O", "C", "C", "C", "C", "O", "C", "C", "C", "H", "H", "H", "H", "H", "H", "H", "H", "H", "H", "H", "H", "H", "H"],
 "positions": [[-4.41, -0.51, 2.04], [-3.36, 0.31, 1.84], [-2.15, -0.09, 1.19], [-1.03, 0.68, 0.99], [-0.96, 2.07, 1.38], [-0.21, 3.05, 0.42], [-1.49, 2.51, 2.4], [0.12, 0.07, 0.23], [-0.07, -0.65, -0.91], [1.05, -1.24, -1.56], [2.32, -1.06, -1.06], [3.45, -1.54, -1.66], [3.23, -2.33, -2.82], [2.54, -0.35, 0.04], [1.43, 0.24, 0.73], [-4.29, -1.54, 1.72], [-5.32, -0.24, 2.49], [-3.43, 1.38, 2.15], [-2.09, -1.11, 0.88], [-0.5, 4.06, 0.66], [0.85, 2.91, 0.58], [-0.4, 2.77, -0.58], [-1.02, -0.79, -1.33], [0.88, -1.8, -2.5], [2.84, -1.7, -3.62], [4.27, -2.6, -3.15], [2.67, -3.18, -2.76], [3.52, -0.21, 0.46], [1.61, 0.79, 1.64]],
 "displacements": [[-0.03, 0.02, 0.01], [0.01, -0.03, -0.01], [-0.03, 0.0, -0.03], [-0.01, 0.02, 0.01], [-0.01, -0.03, 0.01], [0.01, 0.02, -0.02], [-0.01, -0.02, 0.02], [-0.01, -0.01, -0.03], [-0.02, 0.01, 0.0], [0.02, -0.01, 0.02], [0.0, 0.0, 0.02], [0.01, 0.02, 0.0], [-0.04, -0.03, 0.04], [0.02, -0.03, -0.04], [-0.01, 0.0, -0.01], [0.0, 0.02, -0.01], [-0.02, -0.02, 0.0], [0.03, 0.02, -0.02], [0.01, 0.01, -0.02], [0.01, 0.0, 0.0], [-0.01, -0.02, 0.0], [0.03, -0.02, 0.02], [0.02, 0.0, -0.02], [0.03, -0.01, -0.01], [0.02, -0.01, 0.02], [0.0, 0.0, 0.02], [0.01, 0.01, -0.07], [0.0, -0.01, 0.0], [0.01, -0.01, -0.01]],
 "forces": [[1.39, -0.64, -0.66], [-0.97, 1.54, 0.42], [0.82, 0.59, 0.37], [0.03, -1.91, -0.87], [0.11, 2.29, 0.15], [-0.33, -1.24, 1.77], [0.34, -0.25, -0.48], [-0.07, 1.39, 1.75], [2.1, -1.29, -1.07], [-2.06, 0.07, -0.67], [0.67, -1.48, -2.33], [-0.58, -0.94, -0.31], [3.88, 2.94, -1.23], [-1.12, 2.61, 3.89], [0.7, -0.76, -0.94], [-0.19, -0.09, 0.05], [-0.7, 0.44, 0.41], [0.05, -0.89, -0.14], [-0.02, -0.62, -0.34], [-0.1, 0.28, -0.02], [0.28, 0.16, 0.02], [-0.27, -0.06, -1.1], [-1.06, -0.06, -0.39], [0.16, 0.4, 0.79], [-0.31, 0.13, -0.14], [-1.02, 0.02, 0.37], [-1.83, -2.51, 0.95], [0.12, -0.11, -0.22], [-0.01, -0.01, -0.02]],
 "work": [[0.03], [0.03], [0.02], [0.02], [0.03], [0.03], [0.0], [0.03], [0.03], [0.03], [0.02], [0.01], [0.15], [0.13], [0.0], [0.0], [0.0], [0.01], [0.0], [0.0], [0.0], [0.01], [0.01], [0.0], [0.01], [0.0], [0.05], [0.0], [0.0]]}

Sum of the work: 0.66 eV. Energy above the relaxed shape: 0.66 eV